## Effects of one substituent (computed, gas phase, 298.15 K, from a machine-learned potential, ±0.6 kcal/mol)

### Bond dissociation enthalpy

substituent,molecule,product,bond dissociation enthalpy (kcal/mol)
methoxy,COc1cccc(NCCc2ccccc2)c1,COc1cccc([NH])c1 + [CH2]Cc1ccccc1,74.9
methyl,Cc1cccc(NCCc2ccccc2)c1,Cc1cccc([NH])c1 + [CH2]Cc1ccccc1,74.9
aminomethyl,NCc1cccc(NCCc2ccccc2)c1,[NH]c1cccc(CN)c1 + [CH2]Cc1ccccc1,74.9
ethyl,CCc1cccc(NCCc2ccccc2)c1,CCc1cccc([NH])c1 + [CH2]Cc1ccccc1,75.1
H,c1ccc(CCNc2ccccc2)cc1,[CH2]Cc1ccccc1 + [NH]c1ccccc1,75.1
cyclopropyl,c1ccc(CCNc2cccc(C3CC3)c2)cc1,[CH2]Cc1ccccc1 + [NH]c1cccc(C2CC2)c1,75.1
amino,Nc1cccc(NCCc2ccccc2)c1,[NH]c1cccc(N)c1 + [CH2]Cc1ccccc1,75.1
dimethylamino,CN(C)c1cccc(NCCc2ccccc2)c1,CN(C)c1cccc([NH])c1 + [CH2]Cc1ccccc1,75.1
methylthio,CSc1cccc(NCCc2ccccc2)c1,CSc1cccc([NH])c1 + [CH2]Cc1ccccc1,75.2
isopropyl,CC(C)c1cccc(NCCc2ccccc2)c1,CC(C)c1cccc([NH])c1 + [CH2]Cc1ccccc1,75.2
vinyl,C=Cc1cccc(NCCc2ccccc2)c1,C=Cc1cccc([NH])c1 + [CH2]Cc1ccccc1,75.3
hydroxy,Oc1cccc(NCCc2ccccc2)c1,[NH]c1cccc(O)c1 + [CH2]Cc1ccccc1,75.4
hydroxymethyl,OCc1cccc(NCCc2ccccc2)c1,[NH]c1cccc(CO)c1 + [CH2]Cc1ccccc1,75.4
mercapto,Sc1cccc(NCCc2ccccc2)c1,[NH]c1cccc(S)c1 + [CH2]Cc1ccccc1,75.8
ethynyl,C#Cc1cccc(NCCc2ccccc2)c1,C#Cc1cccc([NH])c1 + [CH2]Cc1ccccc1,76.1
carbamoyl,NC(=O)c1cccc(NCCc2ccccc2)c1,[NH]c1cccc(C(N)=O)c1 + [CH2]Cc1ccccc1,76.1
chloro,Clc1cccc(NCCc2ccccc2)c1,[NH]c1cccc(Cl)c1 + [CH2]Cc1ccccc1,76.3
fluoro,Fc1cccc(NCCc2ccccc2)c1,[NH]c1cccc(F)c1 + [CH2]Cc1ccccc1,76.3
bromo,Brc1cccc(NCCc2ccccc2)c1,[NH]c1cccc(Br)c1 + [CH2]Cc1ccccc1,76.3
acetyl,CC(=O)c1cccc(NCCc2ccccc2)c1,CC(=O)c1cccc([NH])c1 + [CH2]Cc1ccccc1,76.3
carboxy,O=C(O)c1cccc(NCCc2ccccc2)c1,[NH]c1cccc(C(=O)O)c1 + [CH2]Cc1ccccc1,76.7
formyl,O=Cc1cccc(NCCc2ccccc2)c1,[NH]c1cccc(C=O)c1 + [CH2]Cc1ccccc1,76.9
cyano,N#Cc1cccc(NCCc2ccccc2)c1,N#Cc1cccc([NH])c1 + [CH2]Cc1ccccc1,77.4
nitro,O=[N+]([O-])c1cccc(NCCc2ccccc2)c1,[NH]c1cccc([N+](=O)[O-])c1 + [CH2]Cc1ccccc1,77.8

### Proton affinity

substituent,molecule,product,proton affinity (kcal/mol)
nitro,CC(N)C(=O)NC[N+](=O)[O-],CC([NH3+])C(=O)NC[N+](=O)[O-],214.5
cyano,CC(N)C(=O)NCC#N,CC([NH3+])C(=O)NCC#N,214.9
fluoro,CC(N)C(=O)NCF,CC([NH3+])C(=O)NCF,216.4
chloro,CC(N)C(=O)NCCl,CC([NH3+])C(=O)NCCl,217.2
bromo,CC(N)C(=O)NCBr,CC([NH3+])C(=O)NCBr,217.3
trifluoromethyl,CC(N)C(=O)NCC(F)(F)F,CC([NH3+])C(=O)NCC(F)(F)F,217.3
hydroxy,CC(N)C(=O)NCO,CC([NH3+])C(=O)NCO,218.1
mercapto,CC(N)C(=O)NCS,CC([NH3+])C(=O)NCS,219.6
methylthio,CSCNC(=O)C(C)N,CSCNC(=O)C(C)[NH3+],220.2
methoxy,COCNC(=O)C(C)N,COCNC(=O)C(C)[NH3+],220.7
methylsulfonyl,CC(N)C(=O)NCS(C)(=O)=O,CC([NH3+])C(=O)NCS(C)(=O)=O,221.0
ethynyl,C#CCNC(=O)C(C)N,C#CCNC(=O)C(C)[NH3+],221.3
amino,CC(N)C(=O)NCN,CC([NH3+])C(=O)NCN,222.4
carboxy,CC(N)C(=O)NCC(=O)O,CC([NH3+])C(=O)NCC(=O)O,222.4
formyl,CC(N)C(=O)NCC=O,CC([NH3+])C(=O)NCC=O,222.5
acetoxy,CC(=O)OCNC(=O)C(C)N,CC(=O)OCNC(=O)C(C)[NH3+],222.5
H,CNC(=O)C(C)N,CNC(=O)C(C)[NH3+],222.8
vinyl,C=CCNC(=O)C(C)N,C=CCNC(=O)C(C)[NH3+],223.3
methyl,CCNC(=O)C(C)N,CCNC(=O)C(C)[NH3+],223.6
phenyl,CC(N)C(=O)NCc1ccccc1,CC([NH3+])C(=O)NCc1ccccc1,224.0
ethyl,CCCNC(=O)C(C)N,CCCNC(=O)C(C)[NH3+],224.0
hydroxymethyl,CC(N)C(=O)NCCO,CC([NH3+])C(=O)NCCO,224.2
isopropyl,CC(C)CNC(=O)C(C)N,CC(C)CNC(=O)C(C)[NH3+],224.3
tert-butyl,CC(N)C(=O)NCC(C)(C)C,CC([NH3+])C(=O)NCC(C)(C)C,224.5
cyclopropyl,CC(N)C(=O)NCC1CC1,CC([NH3+])C(=O)NCC1CC1,224.6
methoxycarbonyl,COC(=O)CNC(=O)C(C)N,COC(=O)CNC(=O)C(C)[NH3+],224.6
acetyl,CC(=O)CNC(=O)C(C)N,CC(=O)CNC(=O)C(C)[NH3+],224.9
4-methylphenyl,Cc1ccc(CNC(=O)C(C)N)cc1,Cc1ccc(CNC(=O)C(C)[NH3+])cc1,225.0
benzyl,CC(N)C(=O)NCCc1ccccc1,CC([NH3+])C(=O)NCCc1ccccc1,225.3
allyl,C=CCCNC(=O)C(C)N,C=CCCNC(=O)C(C)[NH3+],225.6
carbamoyl,CC(N)C(=O)NCC(N)=O,CC([NH3+])C(=O)NCC(N)=O,225.9
dimethylamino,CC(N)C(=O)NCN(C)C,CC([NH3+])C(=O)NCN(C)C,227.0
aminomethyl,CC(N)C(=O)NCCN,CC([NH3+])C(=O)NCCN,228.5
acetamido,CC(=O)NCNC(=O)C(C)N,CC(=O)NCNC(=O)C(C)[NH3+],230.2
2-oxopropyl,CC(=O)CCNC(=O)C(C)N,CC(=O)CCNC(=O)C(C)[NH3+],230.3